Calculated enthalpies of isomers of C12H16N4O (gas phase, 298.15 K, ±1.1 kJ/mol)

isomer,enthalpy above the lowest of these (kJ/mol)
C=C[C@H]1C[C@H]2C[C@H]2[C@@H](N(C)c2ncncn2)O1,0
C=C[C@H]1C[C@H]2C[C@@H]2[C@H](N(C)c2ncncn2)O1,135